# Isomers of C6H13BN2O5S, calculated (gas phase, 298.15 K, ±1 kJ/mol)

isomer: ΔH relative to the lowest isomer listed (kJ/mol)
NS(=O)(=O)[C@@]1(B(O)O)NC[C@H]2CC[C@H]2O1: 0
NS(=O)(=O)[C@@]1(B(O)O)NC[C@@H]2CC[C@@H]2O1: 0
NS(=O)(=O)[C@@]1(B(O)O)NC[C@H]2CC[C@@H]2O1: 27
NS(=O)(=O)[C@@]1(B(O)O)NC[C@@H]2CC[C@H]2O1: 39